Conformers of CC[C@]1(/C=N/O)O[C@@](C(N)=O)(S(N)(=O)=O)O[C@@]1(S)OC(F)(F)F, computed (isolated molecules, atoms numbered as in the SMILES, hydrogens last, ±0.4 kJ/mol)

conformer: shape | energy above the lowest (kJ/mol)
1: C1-C2-C3-C4 63°; C2-C3-C4-N5 -135°; C4-N5-O6-H30 -177°; O7-C8-C9-N10 89°; C8-C9-N10-H31 1°; hydrogen bond N10-H···O15 1.99 Å; hydrogen bond N13-H···N5 2.24 Å | 0.0
2: C1-C2-C3-C4 64°; C2-C3-C4-N5 20°; C4-N5-O6-H30 180°; O7-C8-C9-N10 0°; C8-C9-N10-H31 14°; hydrogen bond N13-H···O11 2.20 Å | 3.9
3: C1-C2-C3-C4 -65°; C2-C3-C4-N5 -22°; C4-N5-O6-H30 -179°; O7-C8-C9-N10 -126°; C8-C9-N10-H31 -171°; hydrogen bond N13-H···O11 2.21 Å | 4.6
4: C1-C2-C3-C4 -40°; C2-C3-C4-N5 82°; C4-N5-O6-H30 -178°; O7-C8-C9-N10 -131°; C8-C9-N10-H31 -169°; hydrogen bond N13-H···O11 2.27 Å | 5.0
5: C1-C2-C3-C4 -58°; C2-C3-C4-N5 -91°; C4-N5-O6-H30 173°; O7-C8-C9-N10 -123°; C8-C9-N10-H31 -12° | 7.8